Calculated conformers (gas phase, atoms numbered as in the SMILES, hydrogens last, ±0.1 kcal/mol)

CC(=O)Nc1ccnc(NS(=O)(=O)[C@@H]2NCCCO2)c1:

{"conformer": "1", "shape": "C1-C2-N4-C5 177°; C2-N4-C5-C6 4°; N8-C9-N10-S11 -143°; C9-N10-S11-O12 -165°; N10-S11-C14-N15 37°; S11 on C14 axial", "delta_e_kcal_per_mol": 0.00}
{"conformer": "2", "shape": "C1-C2-N4-C5 179°; C2-N4-C5-C6 2°; N8-C9-N10-S11 146°; C9-N10-S11-O12 -103°; N10-S11-C14-N15 -178°; S11 on C14 axial", "delta_e_kcal_per_mol": 1.23}
{"conformer": "3", "shape": "C1-C2-N4-C5 -179°; C2-N4-C5-C6 0°; N8-C9-N10-S11 -144°; C9-N10-S11-O12 -47°; N10-S11-C14-N15 55°", "delta_e_kcal_per_mol": 1.71}
{"conformer": "4", "shape": "C1-C2-N4-C5 0°; C2-N4-C5-C6 33°; N8-C9-N10-S11 135°; C9-N10-S11-O12 44°; N10-S11-C14-N15 70°; S11 on C14 equatorial", "delta_e_kcal_per_mol": 2.06}
{"conformer": "5", "shape": "C1-C2-N4-C5 180°; C2-N4-C5-C6 -1°; N8-C9-N10-S11 141°; C9-N10-S11-O12 -180°; N10-S11-C14-N15 -175°", "delta_e_kcal_per_mol": 2.24}

CC(=O)Nc1ccnc2c(C(F)F)c(/C=N/O)nnc12:

{"conformer": "1", "shape": "C1-C2-N4-C5 -178°; C2-N4-C5-C6 -1°; C9-C10-C11-F12 -118°; C10-C14-C15-N16 165°; C15-N16-O17-H29 179°", "delta_e_kcal_per_mol": 0.00}
{"conformer": "2", "shape": "C1-C2-N4-C5 178°; C2-N4-C5-C6 0°; C9-C10-C11-F12 121°; C10-C14-C15-N16 -179°; C15-N16-O17-H29 -180°", "delta_e_kcal_per_mol": 0.04}
{"conformer": "3", "shape": "C1-C2-N4-C5 -180°; C2-N4-C5-C6 0°; C9-C10-C11-F12 -138°; C10-C14-C15-N16 33°; C15-N16-O17-H29 -180°", "delta_e_kcal_per_mol": 1.07}
{"conformer": "4", "shape": "C1-C2-N4-C5 178°; C2-N4-C5-C6 0°; C9-C10-C11-F12 120°; C10-C14-C15-N16 0°; C15-N16-O17-H29 -180°", "delta_e_kcal_per_mol": 1.18}
{"conformer": "5", "shape": "C1-C2-N4-C5 -178°; C2-N4-C5-C6 -1°; C9-C10-C11-F12 -53°; C10-C14-C15-N16 26°; C15-N16-O17-H29 -178°", "delta_e_kcal_per_mol": 1.37}

CC(=O)Nc1ccnc2c(C(F)F)c(/C=N\O)nnc12:

{"conformer": "1", "shape": "C1-C2-N4-C5 -178°; C2-N4-C5-C6 0°; C9-C10-C11-F12 -121°; C10-C14-C15-N16 -180°; C15-N16-O17-H29 0°; hydrogen bond O17-H···N18 1.74 Å", "delta_e_kcal_per_mol": 0.00}
{"conformer": "2", "shape": "C1-C2-N4-C5 178°; C2-N4-C5-C6 0°; C9-C10-C11-F12 119°; C10-C14-C15-N16 108°; C15-N16-O17-H29 -179°", "delta_e_kcal_per_mol": 2.99}
{"conformer": "3", "shape": "C1-C2-N4-C5 177°; C2-N4-C5-C6 0°; C9-C10-C11-F12 -59°; C10-C14-C15-N16 56°; C15-N16-O17-H29 178°", "delta_e_kcal_per_mol": 3.44}
{"conformer": "4", "shape": "C1-C2-N4-C5 -179°; C2-N4-C5-C6 0°; C9-C10-C11-F12 174°; C10-C14-C15-N16 -58°; C15-N16-O17-H29 -180°", "delta_e_kcal_per_mol": 4.11}

CC(=O)Nc1ccnc2c1[C@@H](Cl)CC[C@@H]2NCC(=O)c1ccno1:

{"conformer": "1", "shape": "C1-C2-N4-C5 178°; C2-N4-C5-C6 -16°; C14-C15-N16-C17 75°; C15-N16-C17-C18 157°; N16-C17-C18-O19 -12°", "delta_e_kcal_per_mol": 0.00}
{"conformer": "2", "shape": "C1-C2-N4-C5 175°; C2-N4-C5-C6 -15°; C14-C15-N16-C17 -64°; C15-N16-C17-C18 -153°; N16-C17-C18-O19 9°", "delta_e_kcal_per_mol": 2.62}
{"conformer": "3", "shape": "C1-C2-N4-C5 179°; C2-N4-C5-C6 -16°; C14-C15-N16-C17 75°; C15-N16-C17-C18 57°; N16-C17-C18-O19 -104°", "delta_e_kcal_per_mol": 3.00}
{"conformer": "4", "shape": "C1-C2-N4-C5 176°; C2-N4-C5-C6 -17°; C14-C15-N16-C17 150°; C15-N16-C17-C18 -71°; N16-C17-C18-O19 -4°", "delta_e_kcal_per_mol": 4.07}
{"conformer": "5", "shape": "C1-C2-N4-C5 -177°; C2-N4-C5-C6 -13°; C14-C15-N16-C17 -75°; C15-N16-C17-C18 88°; N16-C17-C18-O19 65°", "delta_e_kcal_per_mol": 5.93}

CC(=O)Nc1ccnc2nncc(O[C@@]34CCCC[C@H]3CNC4)c12:

{"conformer": "1", "shape": "C1-C2-N4-C5 173°; C2-N4-C5-C6 6°; C12-C13-O14-C15 10°; C13-O14-C15-C16 59°; O14 on C15 axial; C23 on C15 equatorial; C21 on C20 equatorial", "delta_e_kcal_per_mol": 0.00}
{"conformer": "2", "shape": "C1-C2-N4-C5 -179°; C2-N4-C5-C6 -2°; C12-C13-O14-C15 2°; C13-O14-C15-C16 66°; O14 on C15 axial; C23 on C15 equatorial; C21 on C20 equatorial", "delta_e_kcal_per_mol": 0.11}
{"conformer": "3", "shape": "C1-C2-N4-C5 179°; C2-N4-C5-C6 -1°; C12-C13-O14-C15 10°; C13-O14-C15-C16 59°; O14 on C15 axial; C23 on C15 equatorial; C21 on C20 equatorial", "delta_e_kcal_per_mol": 0.12}
{"conformer": "4", "shape": "C1-C2-N4-C5 -179°; C2-N4-C5-C6 1°; C12-C13-O14-C15 -5°; C13-O14-C15-C16 68°", "delta_e_kcal_per_mol": 3.71}
{"conformer": "5", "shape": "C1-C2-N4-C5 173°; C2-N4-C5-C6 8°; C12-C13-O14-C15 0°; C13-O14-C15-C16 64°", "delta_e_kcal_per_mol": 4.00}

CC(=O)Nc1ccncc1CS(=O)(=O)Nc1ccccc1:

{"conformer": "1", "shape": "C1-C2-N4-C5 -177°; C2-N4-C5-C6 22°; C9-C10-C11-S12 105°; C10-C11-S12-O13 59°; C11-S12-N15-C16 -58°; hydrogen bond N4-H···O13 1.94 Å", "delta_e_kcal_per_mol": 0.00}
{"conformer": "2", "shape": "C1-C2-N4-C5 -175°; C2-N4-C5-C6 10°; C9-C10-C11-S12 108°; C10-C11-S12-O13 -152°; C11-S12-N15-C16 70°; hydrogen bond N4-H···O14 1.93 Å", "delta_e_kcal_per_mol": 0.35}
{"conformer": "3", "shape": "C1-C2-N4-C5 -170°; C2-N4-C5-C6 8°; C9-C10-C11-S12 108°; C10-C11-S12-O13 -150°; C11-S12-N15-C16 70°; hydrogen bond N4-H···O14 1.93 Å", "delta_e_kcal_per_mol": 0.41}
{"conformer": "4", "shape": "C1-C2-N4-C5 -174°; C2-N4-C5-C6 22°; C9-C10-C11-S12 103°; C10-C11-S12-O13 58°; C11-S12-N15-C16 62°; hydrogen bond N4-H···O13 1.95 Å", "delta_e_kcal_per_mol": 1.40}
{"conformer": "5", "shape": "C1-C2-N4-C5 -176°; C2-N4-C5-C6 13°; C9-C10-C11-S12 107°; C10-C11-S12-O13 -155°; C11-S12-N15-C16 95°; hydrogen bond N4-H···O14 1.91 Å", "delta_e_kcal_per_mol": 1.99}